Conformers (calculated, isolated molecules, atoms numbered as in the SMILES, hydrogens last, ±0.1 kcal/mol)

**O=C1OC[C@H](c2ccc(Cl)cc2)[C@@H]1[SiH3]**

| conformer | shape | ΔE (kcal/mol) |
| --- | --- | --- |
| 1 | C4-C5-C6-C7 -39° | 0.00 |
| 2 | C4-C5-C6-C7 -34° | 0.99 |

**CC(C)[C@H]1SCCCCCN1/C=N/O**

| conformer | shape | ΔE (kcal/mol) |
| --- | --- | --- |
| 1 | C1-C2-C4-S5 180°; C10-N11-C12-N13 -1°; C12-N13-O14-H34 -179° | 0.00 |
| 2 | C1-C2-C4-S5 59°; C10-N11-C12-N13 1°; C12-N13-O14-H34 179° | 1.63 |
| 3 | C1-C2-C4-S5 -69°; C10-N11-C12-N13 -8°; C12-N13-O14-H34 -179° | 1.66 |
| 4 | C1-C2-C4-S5 167°; C10-N11-C12-N13 3°; C12-N13-O14-H34 -180° | 2.10 |
| 5 | C1-C2-C4-S5 -67°; C10-N11-C12-N13 1°; C12-N13-O14-H34 180° | 3.03 |

**C(#Cc1cncnc1)OC1Cc2ccccc2C1**

| conformer | shape | ΔE (kcal/mol) |
| --- | --- | --- |
| 1 | C1-O9-C10-C11 -59° | 0.00 |
| 2 | C1-O9-C10-C11 -180° | 1.04 |
| 3 | C1-O9-C10-C11 -61° | 1.63 |
| 4 | C1-O9-C10-C11 176° | 1.72 |
| 5 | C1-O9-C10-C11 -65° | 1.88 |